# Conformers (calculated, gas phase, atoms numbered as in the SMILES, hydrogens last, from a machine-learned potential, ±0.1 kcal/mol)

## NC(=O)CC(=O)/N=C/C(=O)O

| conformer | shape | relative energy (kcal/mol) |
| --- | --- | --- |
| 1 | H12-N1-C2-O3 6°; N1-C2-C4-C5 25°; C2-C4-C5-O6 -17°; C4-C5-N7-C8 -128°; N7-C8-C9-O10 -180°; hydrogen bond N1-H···O6 2.00 Å; hydrogen bond O11-H···N7 2.10 Å | 0.00 |
| 2 | H12-N1-C2-O3 169°; N1-C2-C4-C5 30°; C2-C4-C5-O6 -28°; C4-C5-N7-C8 118°; N7-C8-C9-O10 -180°; hydrogen bond N1-H···O6 2.01 Å; hydrogen bond O11-H···N7 2.10 Å | 0.14 |
| 3 | H12-N1-C2-O3 175°; N1-C2-C4-C5 -177°; C2-C4-C5-O6 -107°; C4-C5-N7-C8 -110°; N7-C8-C9-O10 180°; hydrogen bond O11-H···N7 2.07 Å | 0.17 |
| 4 | H12-N1-C2-O3 5°; N1-C2-C4-C5 -170°; C2-C4-C5-O6 -112°; C4-C5-N7-C8 -110°; N7-C8-C9-O10 -179°; hydrogen bond O11-H···N7 2.07 Å | 0.19 |

## NC(=O)CC(=O)/N=C\C(=O)O

| conformer | shape | relative energy (kcal/mol) |
| --- | --- | --- |
| 1 | H12-N1-C2-O3 10°; N1-C2-C4-C5 39°; C2-C4-C5-O6 -45°; C4-C5-N7-C8 -95°; N7-C8-C9-O10 9°; hydrogen bond N1-H···O6 2.03 Å | 0.00 |
| 2 | H12-N1-C2-O3 1°; N1-C2-C4-C5 -147°; C2-C4-C5-O6 -138°; C4-C5-N7-C8 -122°; N7-C8-C9-O10 -132°; hydrogen bond O11-H···O3 1.69 Å | 0.87 |
| 3 | H12-N1-C2-O3 -13°; N1-C2-C4-C5 -65°; C2-C4-C5-O6 -20°; C4-C5-N7-C8 -101°; N7-C8-C9-O10 14°; hydrogen bond N1-H···O10 2.18 Å | 1.23 |
| 4 | H12-N1-C2-O3 -5°; N1-C2-C4-C5 -16°; C2-C4-C5-O6 14°; C4-C5-N7-C8 -102°; N7-C8-C9-O10 -163°; hydrogen bond N1-H···O6 1.96 Å | 1.73 |
| 5 | H12-N1-C2-O3 -4°; N1-C2-C4-C5 -69°; C2-C4-C5-O6 162°; C4-C5-N7-C8 113°; N7-C8-C9-O10 -23°; hydrogen bond N1-H···O10 2.13 Å | 2.74 |

## C#CCO[C@]1(CF)C[C@H]2CCC[C@H](C(C)(C)C)[C@H]21

| conformer | shape | relative energy (kcal/mol) |
| --- | --- | --- |
| 1 | C2-C3-O4-C5 164°; C3-O4-C5-C6 64°; O4-C5-C6-F7 -78°; C12-C13-C14-C15 -55° | 0.00 |
| 2 | C2-C3-O4-C5 -94°; C3-O4-C5-C6 60°; O4-C5-C6-F7 -80°; C12-C13-C14-C15 -175° | 0.43 |
| 3 | C2-C3-O4-C5 60°; C3-O4-C5-C6 42°; O4-C5-C6-F7 52°; C12-C13-C14-C15 70° | 0.58 |
| 4 | C2-C3-O4-C5 -94°; C3-O4-C5-C6 58°; O4-C5-C6-F7 -83°; C12-C13-C14-C15 -177° | 1.12 |
| 5 | C2-C3-O4-C5 163°; C3-O4-C5-C6 56°; O4-C5-C6-F7 50°; C12-C13-C14-C15 -172° | 1.57 |

## C#CCO[C@]1(CF)C[C@H]2CCC[C@@H](C(C)(C)C)[C@H]21

| conformer | shape | relative energy (kcal/mol) |
| --- | --- | --- |
| 1 | C2-C3-O4-C5 166°; C3-O4-C5-C6 64°; O4-C5-C6-F7 -82°; C12-C13-C14-C15 -55°; C8 on C9 equatorial; C14 on C13 equatorial; C5 on C18 axial | 0.00 |
| 2 | C2-C3-O4-C5 61°; C3-O4-C5-C6 42°; O4-C5-C6-F7 52°; C12-C13-C14-C15 60°; C8 on C9 axial; C14 on C13 equatorial; C5 on C18 axial | 1.88 |
| 3 | C2-C3-O4-C5 -99°; C3-O4-C5-C6 68°; O4-C5-C6-F7 -176°; C12-C13-C14-C15 65°; C8 on C9 axial; C14 on C13 equatorial; C5 on C18 axial | 2.94 |
| 4 | C2-C3-O4-C5 164°; C3-O4-C5-C6 55°; O4-C5-C6-F7 50°; C12-C13-C14-C15 -177°; C8 on C9 axial; C14 on C13 equatorial; C5 on C18 axial | 2.95 |